Tautomers (calculated, isolated molecules, 298.15 K, ±0.5 kcal/mol)

| tautomer A | tautomer B | ΔH (A to B) (kcal/mol) | ΔG (A to B) (kcal/mol) |
| --- | --- | --- | --- |
| OC(O)=C1CCCCC1Cc1ccccc1 | O=C(O)C1CCCCC1Cc1ccccc1 | -24.4 | -24.6 |
| OC(O)=C1CCCCC1Cl | O=C(O)C1CCCCC1Cl | -24.5 | -24.0 |
| OC(O)=C1CCCCC1F | O=C(O)C1CCCCC1F | -23.2 | -23.3 |
| OC(O)=C1CCCCC1O | O=C(O)C1CCCCC1O | -24.2 | -23.5 |